Isomers (computed, gas phase, 298.15 K, ±0.011 eV):

C9H11F3N4O3

isomer: ΔH relative to the lowest isomer listed (eV)
O=C(N[C@H]1CCNC[C@H]1OC(F)(F)F)c1nnco1: 0.000
O=C(N[C@H]1CCNC[C@@H]1OC(F)(F)F)c1nnco1: 0.049

C12H14ClN

C=CCC/C(=N\C)c1ccc(Cl)cc1: 0.000
C=CCC/C(=N/C)c1ccc(Cl)cc1: 0.006